## Reaction thermochemistry, calculated (isolated molecules, 298.15 K, ±3 kJ/mol)

reaction	type	heat of reaction (kJ/mol)	ΔG (kJ/mol)
CS(=O)(=O)OCCC1CCC1 + chlorine, ClCl → O=S(=O)(CCl)OCCC1CCC1 + hydrogen chloride, Cl	chlorination of a saturated carbon	-93	-89
CS(=O)(=O)OCCC1CCC1 + ammonia, N → NCCC1CCC1 + CS(=O)(=O)O	exchange of methylsulfonyloxy for amino	12	4
CS(=O)(=O)OCCC1CCC1 + chlorine, ClCl → CS(=O)(=O)OCCC1CCC1Cl + hydrogen chloride, Cl	chlorination of a saturated carbon	-137	-133
CS(=O)(=O)OCCC1CCC1 + methane, C → methylcyclobutane, CC1CCC1 + CCOS(C)(=O)=O	exchange of groups with methane	13	1
CS(=O)(=O)OCCCC#N + chlorine, ClCl → N#CCCCOS(=O)(=O)CCl + hydrogen chloride, Cl	chlorination of a saturated carbon	-93	-89
CS(=O)(=O)OCCCC#N + water, O → CS(=O)(=O)O + N#CCCCO	hydrolysis of the sulfonate or sulfate	19	10
CS(=O)(=O)OCCCC#N + water, O → CS(=O)(=O)OCCCC(N)=O	addition of water to the C≡N bond	-75	-27
CS(=O)(=O)OCCCC#N + chlorine, ClCl → CS(=O)(=O)OCCC(Cl)C#N + hydrogen chloride, Cl	chlorination of a saturated carbon	-98	-95
CS(=O)(=O)OCCCN + chlorine, ClCl → CS(=O)(=O)OCCC(N)Cl + hydrogen chloride, Cl	chlorination of a saturated carbon	-146	-140
CS(=O)(=O)OCCCN + water, O → CS(=O)(=O)O + NCCCO	hydrolysis of the sulfonate or sulfate	15	10
CS(=O)(=O)OCCCN + methane, C → CCCN + methyl methanesulfonate, COS(C)(=O)=O	exchange of groups with methane	31	17
CS(=O)(=O)OCCCN + ammonia, N → NCCCN + CS(=O)(=O)O	exchange of methylsulfonyloxy for amino	14	7
CS(=O)(=O)OCCOC(F)(F)F + chlorine, ClCl → CS(=O)(=O)OC(Cl)COC(F)(F)F + hydrogen chloride, Cl	chlorination of a saturated carbon	-117	-114
CS(=O)(=O)OCCOC(F)(F)F + water, O → CS(=O)(=O)O + OCCOC(F)(F)F	hydrolysis of the sulfonate or sulfate	8	0
CS(=O)(=O)OCCOC(F)(F)F + methane, C → CCOS(C)(=O)=O + COC(F)(F)F	exchange of groups with methane	10	-4
CS(=O)(=O)OCCOC(F)(F)F + methane, C → CCOC(F)(F)F + methyl methanesulfonate, COS(C)(=O)=O	exchange of groups with methane	11	-4
CS(=O)(=O)OCCS + methane, C → CCOS(C)(=O)=O + methanethiol, CS	exchange of groups with methane	14	0
CS(=O)(=O)OCCS + chlorine, ClCl → O=S(=O)(CCl)OCCS + hydrogen chloride, Cl	chlorination of a saturated carbon	-90	-88
CS(=O)(=O)OCCS + chlorine, ClCl → CS(=O)(=O)OC(Cl)CS + hydrogen chloride, Cl	chlorination of a saturated carbon	-129	-126
CS(=O)(=O)OCCS + ammonia, N → NCCS + CS(=O)(=O)O	exchange of methylsulfonyloxy for amino	5	-3
CS(=O)(=O)OCC[N+](=O)[O-] + chlorine, ClCl → O=[N+]([O-])CCOS(=O)(=O)CCl + hydrogen chloride, Cl	chlorination of a saturated carbon	-91	-87
CS(=O)(=O)OCC[N+](=O)[O-] + ammonia, N → NCC[N+](=O)[O-] + CS(=O)(=O)O	exchange of methylsulfonyloxy for amino	-4	-12
CS(=O)(=O)OCC[N+](=O)[O-] + methane, C → CCOS(C)(=O)=O + nitromethane, C[N+](=O)[O-]	exchange of groups with methane	7	-8
CS(=O)(=O)OCC[N+](=O)[O-] + methane, C → CC[N+](=O)[O-] + methyl methanesulfonate, COS(C)(=O)=O	exchange of groups with methane	12	-1